## Computed interaction energies (isolated molecules, molecules kept rigid in the shapes that they have in contact, zero with the same shapes far apart, ±0.004 eV)

### C=C[C@@H](O)CN and hydrogen bromide (Br), O···Br

distance (Å): interaction energy (eV)
2.79: -0.134
2.99: -0.305
3.19: -0.342
3.39: -0.321
3.59: -0.279
3.89: -0.210
4.19: -0.153
4.69: -0.090
5.19: -0.054
6.19: -0.023
7.19: -0.011
9.19: -0.004

### C/C=C/CN and thiophene (c1ccsc1), C···S

3.41: -0.093
3.61: -0.158
3.81: -0.172
4.01: -0.163
4.21: -0.144
4.51: -0.113
4.81: -0.085
5.31: -0.052
5.81: -0.032
6.81: -0.013
7.81: -0.006
9.81: -0.002